**Tautomers, computed (isolated molecules, 298.15 K, from a machine-learned potential, ±0.5 kcal/mol)**

tautomer A: tautomer B; ΔH (A to B) (kcal/mol); ΔG (A to B) (kcal/mol)
CC(O)=NCCOS(C)(=O)=O: CC(=O)NCCOS(C)(=O)=O; -13.2; -14.1
C=C(O)NCCOS(C)(=O)=O: CC(=O)NCCOS(C)(=O)=O; -26.4; -26.8
CC(=CO)OS(C)(=O)=O: CC(C=O)OS(C)(=O)=O; -4.9; -5.1
CC(OS(C)(=O)=O)C(=N)O: CC(OS(C)(=O)=O)C(N)=O; -13.1; -13.1
CC(OS(C)(=O)=O)=C(N)O: CC(OS(C)(=O)=O)C(N)=O; -22.5; -22.5